**Enthalpies of isomers (calculated, isolated molecules, 298.15 K)**

**C12H11ClO2 (±0.7 kcal/mol)**

{"isomer": "CC(=O)OC1=C[C@H](c2ccc(Cl)cc2)C1", "delta_h_relative_to_the_lowest_isomer_listed_kcal_per_mol": 0.0}
{"isomer": "COC(=O)[C@H]1C=C(c2ccc(Cl)cc2)C1", "delta_h_relative_to_the_lowest_isomer_listed_kcal_per_mol": 0.7}
{"isomer": "CC(=O)O[C@H]1[C@H]2[C@H](c3ccc(Cl)cc3)[C@@H]12", "delta_h_relative_to_the_lowest_isomer_listed_kcal_per_mol": 16.5}

**C10H14O2 (±0.5 kcal/mol)**

{"isomer": "COCc1cccc(CCO)c1", "delta_h_relative_to_the_lowest_isomer_listed_kcal_per_mol": 0.0}
{"isomer": "C=CC/C=C/C(=O)OCCC=C", "delta_h_relative_to_the_lowest_isomer_listed_kcal_per_mol": 20.2}
{"isomer": "C=C/C=C(\\CCO)C(=O)CC=C", "delta_h_relative_to_the_lowest_isomer_listed_kcal_per_mol": 25.4}
{"isomer": "C=C/C=C/OCC(=C)CC(C)=O", "delta_h_relative_to_the_lowest_isomer_listed_kcal_per_mol": 30.9}
{"isomer": "COC(=O)C=C(C1CC1)C1CC1", "delta_h_relative_to_the_lowest_isomer_listed_kcal_per_mol": 31.5}

**C11H17N5OS3 (±0.3 kcal/mol)**

{"isomer": "O=C(Nc1nnns1)N[C@H]1CC[C@@H]2SCCC[C@H]2SC1", "delta_h_relative_to_the_lowest_isomer_listed_kcal_per_mol": 0.0}
{"isomer": "O=C(Nc1nnns1)N[C@H]1CC[C@H]2SCCC[C@@H]2SC1", "delta_h_relative_to_the_lowest_isomer_listed_kcal_per_mol": 0.2}
{"isomer": "O=C(Nc1nnns1)N[C@H]1CC[C@H]2SCCC[C@H]2SC1", "delta_h_relative_to_the_lowest_isomer_listed_kcal_per_mol": 2.0}
{"isomer": "O=C(Nc1nnns1)N[C@H]1CC[C@@H]2SCCC[C@@H]2SC1", "delta_h_relative_to_the_lowest_isomer_listed_kcal_per_mol": 3.3}